Isomers of C8H8, computed (isolated molecules, 298.15 K, machine-learned potential, ±1.5 kJ/mol)

{"isomer": "CC#CC1C=CC=C1", "delta_h_relative_to_the_lowest_isomer_listed_kj_per_mol": 0}
{"isomer": "C#CCC1C=CC=C1", "delta_h_relative_to_the_lowest_isomer_listed_kj_per_mol": 8}